**Calculated reaction enthalpies from bond strengths (gas phase, 298.15 K, bond dissociation enthalpies in kJ/mol, machine-learned potential, ±2 kJ/mol)**

O=CC(=O)C=CCO + hydrogen sulfide (S) → OCC=CS + glyoxal (O=CC=O)
Broken: C-C in O=CC(=O)C=CCO 403, S-H in hydrogen sulfide (S) 380
Formed: C-S in OCC=CS 363, C-H in glyoxal (O=CC=O) 367
ΔH = 783 - 730 = 53 kJ/mol